Geometry and vibrations (computed, isolated molecules, Å, at the energy minimum)

**COC(=O)[C@@H]1C[C@@H]2O[C@H](C(C)(C)C)CCC[C@H]2N1, C14H25NO3**

Harmonic vibrations (cm^-1): 22, 42, 56, 68, 86, 121, 148, 160, 180, 201, 217, 239, 252, 266, 270, 294, 305, 310, 333, 338, 369, 374, 397, 407, 445, 483, 499, 528, 605, 648, 657, 683, 747, 772, 811, 847, 852, 862, 887, 926, 938, 952, 953, 963, 978, 1001, 1007, 1034, 1044, 1049, 1076, 1086, 1101, 1113, 1136, 1150, 1161, 1171, 1185, 1189, 1217, 1219, 1239, 1249, 1257, 1263, 1277, 1284, 1301, 1316, 1324, 1340, 1355, 1369, 1369, 1376, 1388, 1395, 1400, 1401, 1419, 1427, 1432, 1472, 1480, 1485, 1490, 1492, 1493, 1496, 1497, 1502, 1505, 1509, 1511, 1518, 1528, 1788, 2944, 2954, 3012, 3025, 3027, 3028, 3032, 3039, 3043, 3057, 3066, 3071, 3072, 3091, 3092, 3095, 3101, 3103, 3114, 3118, 3135, 3136, 3148, 3181, 3528
Zero-point energy: 241.0 kcal/mol
Entropy at 298.15 K (vibrations below 60 cm^-1 counted as 60): 575.9 J/(mol K)
Rotational constants (GHz): 0.795, 0.219, 0.191

43
COC(=O)[C@@H]1C[C@@H]2O[C@H](C(C)(C)C)CCC[C@H]2N1
C 0.531 3.843 1.826
O 1.130 -4.510 -0.673
H -0.024 2.589 -1.626
H -1.421 1.021 2.232
H -0.986 -2.219 -2.796
H 0.492 4.192 2.858
H -2.554 2.227 -1.439
H 1.527 -6.245 0.273
C -1.524 0.455 -2.054
H -2.470 0.062 -2.434
C 0.236 2.344 1.780
H 1.149 0.397 -1.510
C -0.715 -0.676 -1.464
H -0.982 0.868 -2.909
C -0.560 2.400 -0.693
N -0.232 -1.635 -2.454
H -0.885 3.378 -0.340
H 1.026 -1.978 0.344
H -0.090 -5.575 0.626
H -0.190 4.429 1.256
H -1.266 2.399 3.326
C 0.656 -5.754 -0.144
H -1.306 -1.159 -0.670
O -0.969 -4.081 -1.344
H 1.443 2.124 0.039
H 0.214 -6.356 -0.934
C 0.187 -3.754 -1.252
H 1.528 4.059 1.437
C 0.429 1.825 0.344
H 2.396 -1.489 -0.647
H -1.922 2.635 1.709
C 0.593 -0.246 -0.818
H -2.222 1.121 -0.125
C 1.237 1.637 2.696
H 2.257 1.770 2.332
C -1.181 2.082 2.286
C -1.797 1.557 -1.030
H 1.568 -2.732 -2.471
H 1.179 2.057 3.701
O 0.400 0.404 0.416
H 1.034 0.570 2.753
C 1.314 -1.577 -0.628
C 0.770 -2.458 -1.779

**Nc1ccc(C[C@@H](O)[C@@H](O)CCl)cc1, C10H14ClNO2**

Harmonic vibrations (cm^-1): 37, 41, 46, 80, 114, 128, 174, 242, 256, 278, 300, 347, 364, 382, 399, 418, 420, 450, 481, 508, 544, 585, 627, 652, 736, 767, 786, 834, 841, 855, 879, 894, 955, 974, 1007, 1034, 1046, 1064, 1097, 1114, 1144, 1160, 1176, 1199, 1217, 1236, 1250, 1278, 1302, 1307, 1316, 1342, 1357, 1382, 1392, 1395, 1470, 1472, 1484, 1488, 1559, 1631, 1658, 1676, 2993, 3019, 3050, 3100, 3114, 3165, 3166, 3181, 3183, 3184, 3567, 3670, 3797, 3803
Zero-point energy: 145.3 kcal/mol
Entropy at 298.15 K (vibrations below 60 cm^-1 counted as 60): 500.7 J/(mol K)
Rotational constants (GHz): 2.134, 0.205, 0.200

28
Nc1ccc(C[C@@H](O)[C@@H](O)CCl)cc1
H -3.196 -1.183 0.003
H 0.099 -1.330 0.967
C 0.281 1.017 0.282
C 0.667 1.100 1.619
H -1.458 1.150 -0.971
C -2.524 -1.371 -0.842
C 2.546 1.625 -0.343
C -2.513 -2.856 -1.139
C -1.103 0.582 -0.111
H -3.746 -0.988 -2.287
H 0.977 1.233 -1.737
C 1.967 1.437 1.979
H -0.473 -1.067 -1.333
H -1.800 0.748 0.713
H 2.238 1.504 3.025
H 3.274 1.841 -1.115
Cl -4.150 -3.389 -1.636
O -0.716 -1.708 0.623
H 4.511 1.790 2.264
H -2.235 -3.431 -0.263
H 4.915 1.900 0.656
O -2.915 -0.621 -1.973
C -1.128 -0.901 -0.469
C 1.248 1.286 -0.690
C 2.925 1.700 1.001
H -0.063 0.907 2.395
H -1.846 -3.077 -1.968
N 4.216 2.100 1.353

**C[Si](C)(CCN)c1cc(Cl)on1, C7H13ClN2OSi**

Harmonic vibrations (cm^-1): 30, 58, 73, 90, 122, 146, 153, 169, 172, 185, 213, 231, 259, 289, 340, 358, 370, 467, 543, 634, 646, 676, 690, 702, 718, 771, 823, 828, 833, 866, 870, 887, 941, 980, 988, 1003, 1072, 1087, 1116, 1222, 1232, 1284, 1295, 1298, 1340, 1382, 1424, 1430, 1449, 1458, 1461, 1466, 1476, 1531, 1576, 1658, 2992, 3009, 3030, 3032, 3060, 3072, 3109, 3115, 3126, 3130, 3292, 3487, 3572
Zero-point energy: 123.5 kcal/mol
Entropy at 298.15 K (vibrations below 60 cm^-1 counted as 60): 510.4 J/(mol K)
Rotational constants (GHz): 1.078, 0.421, 0.354

25
C[Si](C)(CCN)c1cc(Cl)on1
H -0.608 1.240 2.988
H -1.416 -0.226 -2.549
O 2.673 -2.293 -0.493
H -1.039 2.264 0.782
H 0.384 -0.007 2.244
N -1.630 -0.229 1.808
C 0.547 -2.140 0.152
C -0.480 0.639 2.081
C 1.647 -2.923 0.084
C 0.976 -0.919 -0.454
C 1.068 1.748 -1.874
H 0.601 2.723 -2.019
H -2.459 0.338 1.672
C -1.587 0.240 -1.578
H -2.193 1.134 -1.738
H -2.155 -0.450 -0.956
Cl 1.931 -4.514 0.593
H -1.821 -0.818 2.609
Si 0.029 0.679 -0.760
H 1.195 1.283 -2.852
H 0.676 2.151 1.090
H -0.415 -2.369 0.569
C -0.215 1.550 0.889
H 2.059 1.901 -1.449
N 2.231 -1.001 -0.838

**C=C[C@@H](CC)OC/C=C\C(C)(C)C, C12H22O**

Harmonic vibrations (cm^-1): 32, 44, 55, 95, 103, 126, 154, 197, 216, 218, 240, 260, 263, 297, 298, 333, 349, 356, 381, 389, 424, 511, 556, 601, 658, 698, 743, 751, 784, 868, 910, 939, 947, 948, 949, 951, 962, 994, 1015, 1024, 1043, 1049, 1055, 1084, 1094, 1109, 1140, 1180, 1239, 1249, 1258, 1295, 1301, 1317, 1320, 1347, 1371, 1384, 1400, 1401, 1406, 1418, 1428, 1444, 1446, 1485, 1485, 1492, 1492, 1502, 1504, 1511, 1516, 1518, 1524, 1690, 1698, 2986, 3025, 3028, 3032, 3039, 3047, 3051, 3082, 3098, 3100, 3102, 3104, 3109, 3120, 3121, 3124, 3127, 3133, 3141, 3152, 3154, 3243
Zero-point energy: 198.6 kcal/mol
Entropy at 298.15 K (vibrations below 60 cm^-1 counted as 60): 523.2 J/(mol K)
Rotational constants (GHz): 1.473, 0.387, 0.365

35
C=C[C@@H](CC)OC/C=C\C(C)(C)C
C -0.485 0.330 -1.654
H 0.224 -1.509 0.690
H -0.978 0.849 0.800
H 2.550 1.370 1.240
C -0.890 2.857 1.523
H -1.446 -2.076 0.650
C -0.443 -2.225 -1.270
C 2.009 0.960 2.081
H 1.501 1.106 -1.691
H 0.623 4.255 0.878
H 0.798 3.746 2.555
H 1.685 -1.761 -1.450
C 0.678 0.990 2.114
C 0.966 -2.498 -1.803
H -1.018 -4.311 -1.423
H -1.394 -3.356 -2.861
H 1.305 -3.482 -1.474
C -0.200 1.583 1.046
C -0.442 -2.256 0.262
H 1.219 -0.031 -0.373
H -0.468 4.891 2.111
H 2.578 0.529 2.891
C -0.984 -0.903 -1.786
H -2.385 -3.191 -1.407
H -1.910 -0.982 -2.350
H 0.151 0.579 2.970
C -1.367 -3.338 -1.771
H -1.036 1.148 -2.108
H -1.450 2.621 2.431
C 0.074 4.005 1.783
H -1.616 3.146 0.762
C 0.767 0.770 -0.957
H -0.115 -3.237 0.613
O 0.524 1.902 -0.131
H 0.974 -2.481 -2.893

**C=CCCC=C=CC(=O)OC, C9H12O2**

Harmonic vibrations (cm^-1): 31, 50, 63, 84, 118, 141, 160, 187, 235, 285, 305, 357, 390, 448, 485, 571, 650, 699, 737, 814, 841, 866, 894, 935, 935, 948, 1020, 1036, 1047, 1070, 1123, 1150, 1186, 1196, 1209, 1229, 1264, 1321, 1334, 1356, 1358, 1453, 1462, 1483, 1488, 1494, 1496, 1508, 1694, 1777, 2022, 3020, 3047, 3066, 3078, 3103, 3138, 3145, 3148, 3155, 3180, 3193, 3232
Zero-point energy: 119.4 kcal/mol
Entropy at 298.15 K (vibrations below 60 cm^-1 counted as 60): 466.2 J/(mol K)
Rotational constants (GHz): 1.793, 0.557, 0.445

23
C=CCCC=C=CC(=O)OC
H 0.035 0.313 -3.316
C 0.849 -0.035 -2.673
H 1.235 -1.743 -1.407
H -1.938 1.618 3.699
C -1.163 0.921 4.007
H 1.735 -0.137 -3.302
O -0.903 1.004 1.405
H -1.293 -2.268 1.765
C 2.251 1.649 -1.478
C -1.020 -1.400 -0.124
H -1.752 -1.256 -2.035
H -1.315 0.606 5.033
H 0.320 1.132 -0.870
C -1.076 -0.079 1.904
H 2.397 2.364 -0.681
H 0.425 -2.137 -2.922
C -0.867 -1.370 -1.418
C -1.144 -1.370 1.183
C 0.469 -1.412 -2.108
O -1.230 -0.276 3.225
H -0.192 1.394 3.889
H 3.065 1.511 -2.179
C 1.110 0.972 -1.596

**C=Cc1nnc(C(=O)Nc2ccc(Cl)c(F)c2C(F)(F)F)[nH]1, C12H7ClF4N4O**

Harmonic vibrations (cm^-1): 18, 23, 40, 50, 64, 86, 98, 133, 136, 152, 166, 193, 224, 254, 264, 295, 318, 324, 331, 359, 405, 405, 472, 512, 533, 550, 583, 593, 608, 611, 617, 626, 664, 687, 700, 721, 758, 772, 774, 794, 840, 853, 897, 935, 989, 1006, 1017, 1029, 1044, 1060, 1100, 1113, 1170, 1177, 1193, 1202, 1258, 1268, 1291, 1307, 1331, 1350, 1411, 1450, 1457, 1504, 1513, 1529, 1564, 1594, 1642, 1661, 1696, 1752, 3154, 3206, 3214, 3251, 3264, 3578, 3653
Zero-point energy: 117.9 kcal/mol
Entropy at 298.15 K (vibrations below 60 cm^-1 counted as 60): 600.5 J/(mol K)
Rotational constants (GHz): 0.582, 0.117, 0.099

29
C=Cc1nnc(C(=O)Nc2ccc(Cl)c(F)c2C(F)(F)F)[nH]1
C 2.279 3.565 -2.086
N -1.864 -3.070 0.733
Cl 3.121 4.893 -2.773
C 0.894 1.369 -1.005
C 1.796 2.555 -2.898
F 1.694 -0.047 -4.106
H 1.226 2.327 0.878
C -0.820 -1.210 1.045
C -0.070 0.050 0.862
F -0.161 1.022 -4.328
H -2.933 -4.562 2.614
C 1.104 1.452 -2.396
F -0.011 -0.592 -2.928
O 0.225 0.733 1.828
C 2.064 3.470 -0.720
C 1.385 2.392 -0.184
H -1.018 -1.178 3.135
C -1.854 -2.821 2.029
H -0.142 -0.430 -1.070
C 0.654 0.455 -3.439
H -1.977 -2.579 4.772
F 1.998 2.636 -4.209
N 0.207 0.285 -0.449
C -2.457 -3.684 3.025
N -1.205 -2.042 0.111
H 2.436 4.251 -0.073
H -2.920 -4.139 5.025
N -1.202 -1.650 2.267
C -2.448 -3.452 4.340